## Computed torsional energies (isolated molecules, the rest relaxed at each angle, atoms numbered as in the SMILES, hydrogens last, machine-learned potential, ±0.1 kcal/mol)

### C=CC(=C)C(F)(F)F

C1-C2-C3-C4 angle (degrees): energy (kcal/mol)
0: 1.8
30: 1.3
60: 2.2
90: 4.0
120: 3.8
150: 1.4
180: 0.0
210: 1.4
240: 3.8
270: 4.0
300: 2.2
330: 1.3

### N#CCCO[SiH3]

C3-C4-O5-Si6 angle (degrees): energy (kcal/mol)
0: 3.1
30: 2.4
60: 1.3
90: 0.7
120: 0.6
150: 0.2
180: 0.0
210: 0.2
240: 0.6
270: 0.7
300: 1.3
330: 2.4

### O=CC(=O)Br

O1-C2-C3-O4 angle (degrees): energy (kcal/mol)
0: 1.1
30: 1.3
60: 2.0
90: 2.8
120: 2.2
150: 0.6
180: 0.0
210: 0.6
240: 2.2
270: 2.8
300: 2.0
330: 1.3

### F[C@@H](Cl)c1ccc(Cl)cc1

F1-C2-C4-C5 angle (degrees): energy (kcal/mol)
0: 0.3
30: 0.7
60: 1.2
90: 0.7
120: 0.1
150: 0.0
180: 0.3
210: 0.8
240: 1.2
270: 0.8
300: 0.1
330: 0.0